**Enthalpies of isomers, computed (gas phase, 298.15 K)**

C5H6N2O3 (±0.2 kcal/mol):

| isomer | ΔH relative to the lowest isomer listed (kcal/mol) |
| --- | --- |
| CO/C=N/OC(=O)CC#N | 0.0 |
| CO/C=N\OC(=O)CC#N | 3.5 |

C13H14N2 (±0.7 kcal/mol):

| isomer | ΔH relative to the lowest isomer listed (kcal/mol) |
| --- | --- |
| CC(C)(C)c1cccc2cc(C#N)[nH]c12 | 0.0 |
| CCc1ncc(Cc2ccccc2)cn1 | 2.0 |
| NCc1ccc(Cc2ccccc2)nc1 | 5.2 |
| CN(C)c1ccc(-c2ccccc2)cn1 | 7.0 |
| CN(C)c1ccnc(-c2ccccc2)c1 | 9.1 |
| C=Cc1ccc2ccc(N(C)C)nc2c1 | 12.4 |
| C=Cc1ccc2ccc(N(C)C)cc2n1 | 17.8 |
| C=CCc1cc(Cc2ccccc2)[nH]n1 | 25.2 |
| c1ccc(Cc2cc(C3CC3)n[nH]2)cc1 | 30.5 |
| N#CC/C(=C\c1ccc(N)cc1)C1CC1 | 34.5 |